Effects of one substituent (calculated, isolated molecules, 298.15 K, from a machine-learned potential, ±0.7 kcal/mol):

Exchange of bromine for amino with N

substituent	molecule	product	reaction enthalpy (kcal/mol)
fluoro	FC(Br)CCc1ccc(C(F)(F)F)cc1	NC(F)CCc1ccc(C(F)(F)F)cc1 + Br	-5.2
cyanomethyl	N#CCC(Br)CCc1ccc(C(F)(F)F)cc1	N#CCC(N)CCc1ccc(C(F)(F)F)cc1 + Br	3.0
acetyl	CC(=O)C(Br)CCc1ccc(C(F)(F)F)cc1	CC(=O)C(N)CCc1ccc(C(F)(F)F)cc1 + Br	3.1
allyl	C=CCC(Br)CCc1ccc(C(F)(F)F)cc1	C=CCC(N)CCc1ccc(C(F)(F)F)cc1 + Br	4.9
H	FC(F)(F)c1ccc(CCCBr)cc1	NCCCc1ccc(C(F)(F)F)cc1 + Br	5.9
amino	NC(Br)CCc1ccc(C(F)(F)F)cc1	NC(N)CCc1ccc(C(F)(F)F)cc1 + Br	6.7

Oxime formation with NO

substituent	molecule	product	reaction enthalpy (kcal/mol)
cyclobutyl	CC(=O)OCC(=O)CC(O)C1CCC1	CC(=O)OCC(CC(O)C1CCC1)=NO + O	-11.5
fluoro	CC(=O)OCC(=O)CC(O)F	CC(=O)OCC(CC(O)F)=NO + O	-9.9
propargyl	C#CCC(O)CC(=O)COC(C)=O	C#CCC(O)CC(COC(C)=O)=NO + O	-9.2
hydroxymethyl	CC(=O)OCC(=O)CC(O)CO	CC(=O)OCC(CC(O)CO)=NO + O	-8.8
silyl	CC(=O)OCC(=O)CC(O)[SiH3]	CC(=O)OCC(CC(O)[SiH3])=NO + O	-8.1
H	CC(=O)OCC(=O)CCO	CC(=O)OCC(CCO)=NO + O	-7.9